## Proton affinities of O=S(=O)(NCO)c1cccc(F)c1, calculated (isolated molecules, 298.15 K, ±0.6 kcal/mol)

ion formed: atom; proton affinity (kcal/mol)
O=S(=[OH+])(NCO)c1cccc(F)c1: O; 195.0
O=S(=O)(NC[OH2+])c1cccc(F)c1: O; 192.1